## Computed reaction enthalpies from bond strengths (gas phase, 298.15 K, bond dissociation enthalpies in kJ/mol, machine-learned potential, ±2 kJ/mol)

CC(=O)c1cscc1C(=O)O + [H][H] (hydrogen) -> O (water) + CC(=O)c1cscc1C=O; broken O-C in CC(=O)c1cscc1C(=O)O 463.3, H-H in [H][H] (hydrogen) 435.4; formed O-H in O (water) 496.4, C-H in CC(=O)c1cscc1C=O 382.3; ΔH 898.7 - 878.7 = 20.0 kJ/mol

CN(C)C(Cl)CCOC(F)(F)F + C (methane) -> CC(Cl)N(C)C + CCOC(F)(F)F; broken C-C in CN(C)C(Cl)CCOC(F)(F)F 370.9, C-H in C (methane) 438.0; formed C-C in CC(Cl)N(C)C 367.2, C-H in CCOC(F)(F)F 432.0; ΔH 808.9 - 799.2 = 9.7 kJ/mol

C#CCC=CO + [H][H] (hydrogen) -> C#C (acetylene) + CC=CO; broken C-C in C#CCC=CO 451.1, H-H in [H][H] (hydrogen) 435.4; formed C-H in C#C (acetylene) 557.2, C-H in CC=CO 357.1; ΔH 886.5 - 914.3 = -27.8 kJ/mol